## Enthalpies of isomers (computed, gas phase, 298.15 K, from a machine-learned potential, ±0.2 kcal/mol)

### C11H16FN3O

| isomer | enthalpy above the lowest of these (kcal/mol) |
| --- | --- |
| OCC[C@@H]1Nc2ccnnc2C[C@@H]1CCF | 0.3 |
| OCC[C@@H]1Nc2ccnnc2C[C@H]1CCF | 0.0 |

### C4H7NO2

| isomer | enthalpy above the lowest of these (kcal/mol) |
| --- | --- |
| N[C@@H]1C[C@H]1C(=O)O | 0.0 |
| N[C@@H]1C[C@@H]1C(=O)O | 0.6 |